Reaction thermochemistry, computed (gas phase, 298.15 K, from a machine-learned potential, ±3 kJ/mol)

| reaction | heat of reaction (kJ/mol) | ΔG (kJ/mol) |
| --- | --- | --- |
| CC(=O)N1CCC(C(=O)O)C1 + CO (methanol) ⇌ COC(=O)C1CCN(C(C)=O)C1 + O (water) | -21.7 | -16.3 |
| CC(C)c1cc2ccccc2o1 + C (methane) ⇌ CC (ethane) + CCc1cc2ccccc2o1 | 16.9 | 12.1 |
| COC(=O)C1CCC(C)CC1 + ClCl (chlorine) ⇌ COC(=O)C1CCC(CCl)CC1 + Cl (hydrogen chloride) | -120.2 | -117.8 |
| OCSSCF + ClCl (chlorine) ⇌ OC(Cl)SSCF + Cl (hydrogen chloride) | -120.2 | -117.7 |